# Bond strengths of C=C=CCCO (computed, gas phase, 298.15 K, machine-learned potential, ±1.8 kJ/mol)

bond	radicals formed	bond dissociation enthalpy (kJ/mol)
O-H	C=C=CCC[O] + hydrogen atom ([H])	439.1
C-H	C=C=CC[CH]O + hydrogen atom ([H])	396.5
C-O	[CH2]CC=C=C + hydroxyl radical ([OH])	395.2
C-H	[CH]=C=CCCO + hydrogen atom ([H])	371.0
C-H	C=C=C[CH]CO + hydrogen atom ([H])	364.8
C-H	C=C=[C]CCO + hydrogen atom ([H])	364.2
C-C	[CH]=C=C + [CH2]CO	333.3
C-C	[CH2]C=C=C + [CH2]O	308.6